# Heats of reaction (calculated, isolated molecules, 298.15 K, from a machine-learned potential, ±0.6 kcal/mol)

reaction	heat of reaction (kcal/mol)	Gibbs energy of reaction (kcal/mol)
C=C=COC(F)(F)F + 1,3-butadiene, C=CC=C = C=C1CC=CCC1OC(F)(F)F	-57.9	-42.6
C=C=COC(F)(F)F + hydrogen bromide, Br = C=CC(Br)OC(F)(F)F	-29.1	-17.7